# Conformers of CC(=O)c1cc2ccc(Br)cc2o1, computed (isolated molecules, atoms numbered as in the SMILES, hydrogens last, ±0.1 kcal/mol)

conformer: shape | relative energy (kcal/mol)
1: C1-C2-C4-C5 180° | 0.00
2: C1-C2-C4-C5 0° | 1.36